# Calculated tautomers (isolated molecules, 298.15 K, from a machine-learned potential, ±1.5 kJ/mol)

tautomer A: tautomer B | ΔH (A to B) (kJ/mol) | ΔG (A to B) (kJ/mol)
Nc1c[nH]c(Br)n1: Nc1cnc(Br)[nH]1 | 9.1 | 6.8
ONc1nnc[nH]1: ONc1ncn[nH]1 | -28.0 | -26.7
ONc1nnc[nH]1: ON=c1nc[nH][nH]1 | 42.6 | 45.1
ONc1nnc[nH]1: ONc1nc[nH]n1 | -21.4 | -20.9
CCOc1ncn[nH]1: CCOc1nc[nH]n1 | 5.9 | 6.9
CCOc1ncn[nH]1: CCOc1nnc[nH]1 | 27.1 | 27.1
N#CC(N)CC(N)=O: N#CC(N)C=C(N)O | 99.3 | 101.1
N#CC(N)CC(N)=O: N#CC(N)CC(=N)O | 54.6 | 56.8
NNc1nnc(N)o1: N=c1[nH][nH]c(=NN)o1 | 52.4 | 53.3
NNc1nnc(N)o1: N=c1[nH]nc(NN)o1 | 21.6 | 22.2
NNc1nnc(N)o1: NN=c1[nH]nc(N)o1 | 26.0 | 25.7
Nc1ccc(C=S)cc1: N=C1C=CC(C=S)C=C1 | 138.3 | 136.3
Nc1ccc(C=S)cc1: N=C1C=CC(=CS)C=C1 | 80.7 | 78.3
CCCC(=O)CCC: CCC=C(O)CCC | 46.8 | 44.0
Cc1cnc(C)nc1: C=C1N=CC(C)=CN1 | 104.9 | 108.1